Geometry (calculated, gas phase, Å, at the energy minimum):

C=C(O/C=N/[C@@]1(C)CC[C@@H](B(O)OCN)N1)c1cc(C(=O)O)n[nH]1, C13H20BN5O5

Rotational constants (GHz): 0.317, 0.172, 0.139

44
C=C(O/C=N/[C@@]1(C)CC[C@@H](B(O)OCN)N1)c1cc(C(=O)O)n[nH]1
C -2.673 -1.845 -3.199
C -1.902 -1.721 -2.123
O -0.564 -2.092 -2.206
C 0.352 -1.141 -1.885
N 0.054 0.071 -1.755
C 1.052 0.992 -1.231
C 1.563 1.866 -2.369
C 0.385 1.821 -0.131
C 1.516 2.241 0.810
C 2.672 1.233 0.542
B 3.161 0.457 1.849
O 4.377 0.731 2.405
O 2.450 -0.487 2.520
C 1.133 -0.892 2.166
N 1.097 -1.980 1.225
N 2.146 0.317 -0.506
C -2.378 -1.319 -0.801
C -3.547 -0.681 -0.428
C -3.446 -0.559 0.963
C -4.403 0.053 1.910
O -5.439 0.558 1.576
O -4.016 0.001 3.197
N -2.303 -1.074 1.423
N -1.677 -1.539 0.340
H -3.735 -1.672 -3.128
H -2.244 -2.132 -4.146
H 1.324 -1.603 -1.747
H 2.227 2.640 -1.981
H 0.732 2.343 -2.885
H 2.114 1.262 -3.091
H -0.154 2.666 -0.554
H -0.347 1.192 0.375
H 1.188 2.232 1.849
H 1.851 3.252 0.593
H 3.516 1.806 0.137
H 4.873 1.383 1.912
H 0.649 -1.202 3.088
H 0.582 -0.054 1.747
H 1.641 -1.689 0.420
H 1.524 -2.805 1.627
H 2.895 0.081 -1.146
H -4.345 -0.333 -1.058
H -3.162 -0.455 3.225
H -0.738 -1.925 0.472

C=C(O/C=N/[C@@]1(C)CC[C@H](B(O)OCN)N1)c1cc(C(=O)O)n[nH]1, C13H20BN5O5

Rotational constants (GHz): 0.285, 0.218, 0.150

44
C=C(O/C=N/[C@@]1(C)CC[C@H](B(O)OCN)N1)c1cc(C(=O)O)n[nH]1
C 4.946 -0.032 0.218
C 3.677 -0.200 -0.152
O 3.224 0.345 -1.333
C 1.999 0.958 -1.250
N 1.320 1.120 -2.291
C 0.014 1.778 -2.158
C 0.116 3.143 -2.811
C -1.042 0.849 -2.829
C -1.929 0.335 -1.681
C -1.076 0.624 -0.442
B -1.713 0.588 1.001
O -1.422 1.565 1.914
O -2.495 -0.458 1.352
C -2.967 -0.566 2.722
N -3.573 -1.820 2.980
N -0.408 1.906 -0.751
C 2.690 -0.998 0.577
C 1.624 -1.745 0.127
C 0.981 -2.186 1.300
C -0.269 -2.959 1.407
O -0.824 -3.272 2.427
O -0.742 -3.265 0.183
N 1.599 -1.753 2.401
N 2.627 -1.045 1.935
H 5.338 -0.563 1.072
H 5.603 0.601 -0.357
H 1.707 1.278 -0.253
H -0.860 3.630 -2.828
H 0.819 3.770 -2.264
H 0.469 3.037 -3.834
H -1.614 1.399 -3.575
H -0.528 0.036 -3.338
H -2.863 0.898 -1.629
H -2.184 -0.719 -1.779
H -0.281 -0.131 -0.419
H -0.792 2.188 1.541
H -2.116 -0.431 3.385
H -3.684 0.236 2.887
H -4.352 -1.990 2.361
H -2.902 -2.571 2.892
H -1.107 2.643 -0.722
H 1.345 -1.935 -0.894
H -1.582 -3.719 0.324
H 3.228 -0.568 2.584

O=C(OCC(=O)c1ccnc2ccccc12)ONc1nnno1, C13H9N5O5

Rotational constants (GHz): 0.339, 0.316, 0.224

32
O=C(OCC(=O)c1ccnc2ccccc12)ONc1nnno1
O 0.807 2.084 -0.964
C -0.273 2.492 -0.647
O -1.405 2.389 -1.318
C -1.260 1.664 -2.550
C -0.711 0.249 -2.381
O -0.117 -0.243 -3.311
C -0.992 -0.483 -1.112
C -2.239 -0.388 -0.545
C -2.541 -1.166 0.593
N -1.686 -1.973 1.173
C -0.429 -2.050 0.650
C 0.500 -2.885 1.314
C 1.789 -2.978 0.863
C 2.201 -2.243 -0.271
C 1.320 -1.438 -0.945
C -0.021 -1.326 -0.501
O -0.547 3.164 0.506
N 0.578 3.248 1.345
C 0.901 2.037 1.922
N 2.082 1.728 2.373
N 1.872 0.504 2.955
N 0.701 0.104 2.862
O -0.033 1.146 2.143
H -2.261 1.629 -2.972
H -0.593 2.194 -3.225
H -3.000 0.256 -0.963
H -3.531 -1.112 1.031
H 0.157 -3.418 2.188
H 2.500 -3.605 1.381
H 3.225 -2.316 -0.609
H 1.641 -0.885 -1.814
H 1.367 3.620 0.828

NC(=O)c1cccnc1/N=N\[C@@H]1CCCCS1, C11H14N4OS

Rotational constants (GHz): 0.713, 0.328, 0.281

31
NC(=O)c1cccnc1/N=N\[C@@H]1CCCCS1
N -2.332 -0.910 -2.003
C -2.491 0.424 -1.862
O -3.587 0.951 -1.785
C -1.246 1.271 -1.816
C -1.430 2.643 -1.939
C -0.334 3.491 -1.920
C 0.927 2.932 -1.772
N 1.133 1.623 -1.611
C 0.068 0.829 -1.611
N 0.338 -0.585 -1.552
N 0.987 -1.116 -0.640
C 1.501 -0.329 0.522
C 2.262 -1.303 1.410
C 1.372 -2.372 2.037
C 0.276 -1.786 2.919
C -0.660 -0.884 2.131
S 0.194 0.545 1.416
H -1.421 -1.315 -2.147
H -3.166 -1.458 -2.109
H -2.440 3.009 -2.053
H -0.449 4.559 -2.026
H 1.814 3.552 -1.778
H 2.157 0.450 0.140
H 3.032 -1.780 0.800
H 2.764 -0.728 2.189
H 0.916 -2.964 1.240
H 1.991 -3.051 2.623
H 0.720 -1.214 3.736
H -0.308 -2.594 3.363
H -1.433 -0.453 2.766
H -1.156 -1.438 1.332

CO[C@@](O)(Cc1ccc(C(F)(F)F)cc1)SC, C11H13F3O2S

Rotational constants (GHz): 0.958, 0.199, 0.197

30
CO[C@@](O)(Cc1ccc(C(F)(F)F)cc1)SC
C 1.221 3.318 0.617
O 1.134 1.909 0.752
C 1.952 1.175 -0.104
O 3.282 1.608 -0.097
C 1.978 -0.257 0.420
C 0.644 -0.944 0.414
C 0.323 -1.842 -0.603
C -0.926 -2.449 -0.649
C -1.865 -2.164 0.335
C -3.231 -2.773 0.261
F -3.784 -2.919 1.470
F -3.213 -3.979 -0.318
F -4.073 -2.013 -0.458
C -1.554 -1.282 1.366
C -0.304 -0.680 1.402
S 1.398 1.294 -1.863
C -0.391 1.445 -1.698
H 2.178 3.684 0.989
H 1.094 3.625 -0.423
H 0.418 3.730 1.219
H 3.364 2.349 -0.705
H 2.379 -0.201 1.433
H 2.687 -0.805 -0.197
H 1.053 -2.058 -1.371
H -1.168 -3.144 -1.441
H -2.283 -1.074 2.136
H -0.063 0.014 2.195
H -0.823 0.556 -1.249
H -0.769 1.555 -2.713
H -0.658 2.323 -1.117

c1nsc(/N=N/C2CCCCC2)n1, C8H12N4S

Rotational constants (GHz): 2.384, 0.285, 0.283

25
c1nsc(/N=N/C2CCCCC2)n1
C 2.161 0.856 -4.893
N 1.806 -0.396 -5.067
S 1.077 -0.912 -3.681
C 1.298 0.622 -2.936
N 0.885 0.958 -1.625
N 0.361 -0.018 -1.052
C -0.075 0.280 0.308
C 0.731 -0.592 1.266
C 0.240 -0.404 2.698
C -1.250 -0.705 2.812
C -2.053 0.156 1.844
C -1.565 -0.028 0.411
N 1.898 1.482 -3.710
H 2.661 1.391 -5.686
H 0.110 1.338 0.516
H 0.616 -1.636 0.966
H 1.789 -0.342 1.182
H 0.813 -1.046 3.369
H 0.425 0.627 3.011
H -1.591 -0.543 3.835
H -1.422 -1.761 2.582
H -1.953 1.207 2.128
H -3.114 -0.089 1.904
H -2.120 0.615 -0.274
H -1.728 -1.061 0.091